Geometry, calculated (gas phase, Å, at the energy minimum)

49
C14H28N4O3
H 3.182 -0.793 1.582
H 5.681 -0.699 -0.152
H -5.454 0.579 -0.236
C -3.821 -0.582 2.572
H 2.658 1.705 -0.232
H 3.818 -2.107 0.577
H 5.304 1.712 0.010
O -1.011 -0.536 0.123
N 1.528 -0.543 -0.434
H -2.077 0.623 2.155
C -2.407 -0.411 2.027
H 5.561 -0.310 1.571
H 5.672 0.626 -2.008
H -3.321 -0.154 -1.292
H 5.114 1.369 -3.504
C -4.757 -0.056 0.310
C 2.627 1.787 -2.735
N 3.806 1.575 -1.908
H 4.420 -0.170 -2.987
C -3.341 0.109 -0.235
C 0.766 -1.036 -1.429
H 3.240 -0.937 -1.448
H -3.025 1.152 -0.151
O 1.192 -1.436 -2.502
H -3.859 -0.324 3.629
C 3.459 1.052 -0.593
H -2.602 -1.805 0.408
H -4.124 -1.632 2.484
O -6.259 0.388 3.641
H -6.923 1.078 3.689
C 2.962 -0.422 -0.530
H -1.704 -1.046 2.566
C -2.352 -0.744 0.549
C -4.816 0.273 1.795
C 3.709 -1.027 0.656
H 2.915 2.338 -3.629
H -5.084 -1.091 0.162
H -4.566 1.328 1.934
H 1.045 -0.234 0.394
H -1.048 -2.112 -1.222
C 5.028 -0.274 0.622
H -1.209 -0.508 -1.951
H -6.431 -0.872 2.176
N -6.203 0.118 2.228
C -0.723 -1.069 -1.150
H 2.150 0.849 -3.049
C 4.797 0.799 -2.632
H 1.900 2.383 -2.184
N 4.582 1.086 0.333

Structure: CN(C)[C@@H]1NCC[C@H]1NC(=O)CO[C@H]1CC[C@H](NO)CC1